Geometry (computed, gas phase, Å, at the energy minimum):

13
C5H4N2O2
O 1.184 1.099 2.478
C -0.218 -1.128 0.195
H 0.756 2.492 0.321
H -1.082 -0.022 -2.948
C -0.403 -0.295 -0.898
C -0.991 -0.790 -2.163
C 0.467 1.453 0.259
H 1.231 0.375 3.113
C 0.648 0.596 1.359
N 0.313 -0.681 1.337
N -0.058 1.003 -0.864
O -1.345 -1.933 -2.334
H -0.503 -2.169 0.145
SMILES: O=Cc1cnc(O)cn1

22
C8H13N
H 2.633 0.023 0.057
H -2.686 -1.298 2.117
H -0.038 2.457 -0.025
C -0.099 -1.371 -1.340
C -1.528 0.016 0.840
H -1.065 -0.959 2.720
C -1.651 -1.145 1.818
H -2.097 -0.201 -0.067
H 2.428 -0.629 -1.564
C -0.093 0.331 0.457
C 1.421 1.306 -1.218
H -1.969 0.914 1.277
H -1.298 -2.075 1.373
H 0.939 -1.615 0.443
H 0.475 0.558 1.365
C 0.053 1.496 -0.528
H 1.312 1.344 -2.300
C 0.686 -0.804 -0.238
N -0.729 -1.791 -2.215
H -0.751 1.437 -1.263
C 1.931 -0.078 -0.770
H 2.128 2.085 -0.940
SMILES: CC[C@@H]1CCC[C@@H]1C#N

22
C8H13N
C 1.373 2.110 0.152
H -1.767 -0.494 -0.478
H -1.227 2.373 1.569
H -1.283 -0.362 2.498
H 1.713 -0.020 -1.648
C 0.302 -0.147 -0.044
N 2.378 2.683 0.147
C 0.119 1.363 0.172
H 1.293 -2.248 -2.634
H -2.554 0.397 1.566
H -0.508 1.746 -0.638
H 1.624 -2.430 -0.914
C 0.920 -2.019 -1.637
C -1.489 0.176 1.574
H -0.030 -2.537 -1.510
C 0.762 -0.517 -1.443
C -0.635 1.463 1.509
H 0.087 1.490 2.324
H -1.083 -1.735 0.563
H 0.041 -0.123 -2.165
H 1.040 -0.501 0.684
C -1.079 -0.667 0.354
SMILES: CC[C@@H]1CCC[C@H]1C#N

19
C5H10O2SSi
O -1.045 -0.447 1.713
Si -0.995 -1.765 -2.366
O 1.280 -0.079 -0.472
H -0.202 -2.775 -1.647
H -2.261 -1.507 -1.661
C -0.001 -0.161 -2.491
H 1.018 1.030 3.576
C -0.060 1.662 1.146
C -0.161 0.348 1.916
S -0.759 1.571 -0.501
H -0.630 2.421 1.685
H 1.852 -0.022 2.437
H -1.272 -2.230 -3.739
H 0.977 1.987 1.088
C 0.906 0.141 2.954
H 0.666 -0.721 3.567
C 0.355 0.340 -1.129
H 0.921 -0.370 -3.035
H -0.587 0.576 -3.040
SMILES: CC(=O)CSC(=O)C[SiH3]

25
C8H16O
C 1.553 -0.849 -0.611
H 0.538 3.858 -1.287
H -1.400 0.997 -0.786
H 1.256 -2.003 1.852
C -0.306 -0.033 0.832
H 0.457 0.275 1.559
C 0.254 -1.252 0.081
C -0.351 3.532 -0.746
C -0.628 1.142 -0.037
H 2.005 -1.719 -1.088
H -0.926 -1.038 -1.739
H -0.345 -2.669 -1.427
H 0.713 2.456 0.862
C -0.049 2.336 0.097
C 0.548 -2.353 1.098
H -1.879 0.317 1.918
H 2.272 -0.449 0.107
H -1.693 -2.023 -0.484
H -0.676 4.372 -0.132
H -0.360 -2.671 1.605
C -0.743 -1.771 -0.953
O -1.480 -0.462 1.527
H 0.988 -3.216 0.597
H 1.382 -0.091 -1.375
H -1.132 3.314 -1.472
SMILES: C/C=C/[C@@H](O)C(C)(C)C